## Tautomers, computed (isolated molecules, 298.15 K, ±0.03 eV)

tautomer A	tautomer B	ΔH (A to B) (eV)	ΔG (A to B) (eV)	B at equilibrium (%)
CCC(CC)NC(=O)c1ccccc1	CCC(CC)N=C(O)c1ccccc1	0.539	0.559	<1
CCC(CN)NC(=O)c1ccccc1	CCC(CN)N=C(O)c1ccccc1	0.464	0.492	<1
CCC(Cl)NC(=O)c1ccccc1	CCC(Cl)N=C(O)c1ccccc1	0.476	0.497	<1
CCC(F)NC(=O)c1ccccc1	CCC(F)N=C(O)c1ccccc1	0.457	0.477	<1